**Computed conformers (isolated molecules, atoms numbered as in the SMILES, hydrogens last, ±0.4 kJ/mol)**

**F[C@@H]1[C@H](C(F)(F)F)CCCCC[C@@H]1S**

conformer,shape,ΔE (kJ/mol)
1,C2-C3-C4-F5 173°; C12-C13-S14-H28 170°,0.0
2,C2-C3-C4-F5 55°; C12-C13-S14-H28 -62°,0.9
3,C2-C3-C4-F5 -66°; C12-C13-S14-H28 50°,6.2
4,C2-C3-C4-F5 43°; C12-C13-S14-H28 -65°,9.3
5,C2-C3-C4-F5 162°; C12-C13-S14-H28 180°,12.2

**F[C@@H]1[C@H](S)CCCCC[C@H]1C(F)(F)F**

conformer,shape,ΔE (kJ/mol)
1,C2-C3-S4-H17 -59°; C9-C10-C11-F12 -177°,0.0
2,C2-C3-S4-H17 64°; C9-C10-C11-F12 -165°,1.3
3,C2-C3-S4-H17 -101°; C9-C10-C11-F12 -165°,5.9
4,C2-C3-S4-H17 157°; C9-C10-C11-F12 -56°,6.4